Bond dissociation enthalpies (calculated, isolated molecules, 298.15 K, some bonds left out, ±0.5 kcal/mol)

CC1CCCC(C)N1:

bond: radicals formed, bond dissociation enthalpy (kcal/mol)
C-H: [CH2]C1CCCC(C)N1 + [H] (hydrogen atom), 102.1
C-H: CC1[CH]CCC(C)N1 + [H] (hydrogen atom), 100.7
C-H: CC1C[CH]CC(C)N1 + [H] (hydrogen atom), 99.7
N-H: CC1CCCC(C)[N]1 + [H] (hydrogen atom), 95.6
C-H: C[C]1CCCC(C)N1 + [H] (hydrogen atom), 91.2
C-C: [CH3] (methyl radical) + CC1CCC[CH]N1, 83.8

CC1CCCC(C=O)N1:

C-H: [CH2]C1CCCC(C=O)N1 + [H] (hydrogen atom), 102.3
C-H: CC1[CH]CCC(C=O)N1 + [H] (hydrogen atom), 101.2
C-H: CC1CC[CH]C(C=O)N1 + [H] (hydrogen atom), 101.0
C-H: CC1C[CH]CC(C=O)N1 + [H] (hydrogen atom), 99.1
N-H: CC1CCCC(C=O)[N]1 + [H] (hydrogen atom), 95.7
C-H: C[C]1CCCC(C=O)N1 + [H] (hydrogen atom), 91.3
C-H: CC1CCCC([C]=O)N1 + [H] (hydrogen atom), 88.5
C-C: [CH3] (methyl radical) + O=CC1CCC[CH]N1, 85.2
C-C: CC1CCC[CH]N1 + [CH]=O (formyl radical), 76.5

CC1CCCC(CO)N1:

O-H: CC1CCCC(C[O])N1 + [H] (hydrogen atom), 105.4
C-H: [CH2]C1CCCC(CO)N1 + [H] (hydrogen atom), 102.2
C-H: CC1CC[CH]C(CO)N1 + [H] (hydrogen atom), 100.4
C-H: CC1[CH]CCC(CO)N1 + [H] (hydrogen atom), 100.0
C-H: CC1C[CH]CC(CO)N1 + [H] (hydrogen atom), 99.1
C-O: [CH2]C1CCCC(C)N1 + [OH] (hydroxyl radical), 96.0
N-H: CC1CCCC(CO)[N]1 + [H] (hydrogen atom), 94.9
C-H: CC1CCCC([CH]O)N1 + [H] (hydrogen atom), 94.1
C-H: C[C]1CCCC(CO)N1 + [H] (hydrogen atom), 91.7
C-H: CC1CCC[C](CO)N1 + [H] (hydrogen atom), 90.8
C-C: [CH3] (methyl radical) + OCC1CCC[CH]N1, 84.3
C-C: CC1CCC[CH]N1 + [CH2]O, 81.8

CC1CCCC(F)N1:

C-F: CC1CCC[CH]N1 + [F] (fluorine atom), 114.8
C-H: [CH2]C1CCCC(F)N1 + [H] (hydrogen atom), 102.3
C-H: CC1[CH]CCC(F)N1 + [H] (hydrogen atom), 100.7
C-H: CC1CC[CH]C(F)N1 + [H] (hydrogen atom), 100.6
C-H: CC1C[CH]CC(F)N1 + [H] (hydrogen atom), 99.6
N-H: CC1CCCC(F)[N]1 + [H] (hydrogen atom), 99.1
C-H: CC1CCC[C](F)N1 + [H] (hydrogen atom), 97.4
C-H: C[C]1CCCC(F)N1 + [H] (hydrogen atom), 92.7
C-C: [CH3] (methyl radical) + FC1CCC[CH]N1, 85.4

CCC1CCCC(C)N1:

C-H: [CH2]C1CCCC(CC)N1 + [H] (hydrogen atom), 102.4
C-H: CCC1CC[CH]C(C)N1 + [H] (hydrogen atom), 100.7
C-H: [CH2]CC1CCCC(C)N1 + [H] (hydrogen atom), 100.6
C-H: CCC1[CH]CCC(C)N1 + [H] (hydrogen atom), 100.5
C-H: CCC1C[CH]CC(C)N1 + [H] (hydrogen atom), 99.0
C-H: C[CH]C1CCCC(C)N1 + [H] (hydrogen atom), 99.0
N-H: CCC1CCCC(C)[N]1 + [H] (hydrogen atom), 94.9
C-H: CC[C]1CCCC(C)N1 + [H] (hydrogen atom), 91.4
C-H: CCC1CCC[C](C)N1 + [H] (hydrogen atom), 91.2
C-C: [CH3] (methyl radical) + [CH2]C1CCCC(C)N1, 89.8
C-C: CCC1CCC[CH]N1 + [CH3] (methyl radical), 83.8
C-C: [CH2]C (ethyl radical) + CC1CCC[CH]N1, 82.5

CCC1CCCC(O)N1:

O-H: CCC1CCCC([O])N1 + [H] (hydrogen atom), 106.0
C-H: CCC1CC[CH]C(O)N1 + [H] (hydrogen atom), 100.9
C-H: [CH2]CC1CCCC(O)N1 + [H] (hydrogen atom), 100.7
C-H: CCC1[CH]CCC(O)N1 + [H] (hydrogen atom), 100.6
C-H: CCC1C[CH]CC(O)N1 + [H] (hydrogen atom), 99.1
C-H: C[CH]C1CCCC(O)N1 + [H] (hydrogen atom), 99.1
N-H: CCC1CCCC(O)[N]1 + [H] (hydrogen atom), 94.9
C-O: CCC1CCC[CH]N1 + [OH] (hydroxyl radical), 93.6
C-H: CCC1CCC[C](O)N1 + [H] (hydrogen atom), 93.5
C-H: CC[C]1CCCC(O)N1 + [H] (hydrogen atom), 91.6
C-C: [CH3] (methyl radical) + [CH2]C1CCCC(O)N1, 90.5
C-C: [CH2]C (ethyl radical) + OC1CCC[CH]N1, 82.6

CCC1CCCC(S)N1:

C-H: [CH2]CC1CCCC(S)N1 + [H] (hydrogen atom), 100.7
C-H: CCC1[CH]CCC(S)N1 + [H] (hydrogen atom), 100.6
C-H: C[CH]C1CCCC(S)N1 + [H] (hydrogen atom), 99.6
C-H: CCC1C[CH]CC(S)N1 + [H] (hydrogen atom), 98.9
C-H: CCC1CC[CH]C(S)N1 + [H] (hydrogen atom), 98.5
N-H: CCC1CCCC(S)[N]1 + [H] (hydrogen atom), 96.7
C-H: CC[C]1CCCC(S)N1 + [H] (hydrogen atom), 91.7
C-C: [CH3] (methyl radical) + [CH2]C1CCCC(S)N1, 90.0
C-H: CCC1CCC[C](S)N1 + [H] (hydrogen atom), 88.5
S-H: CCC1CCCC([S])N1 + [H] (hydrogen atom), 87.3
C-C: [CH2]C (ethyl radical) + SC1CCC[CH]N1, 82.9
C-S: CCC1CCC[CH]N1 + [SH] (sulfanyl radical), 69.5

COC1CCCC(F)N1:

C-F: COC1CCC[CH]N1 + [F] (fluorine atom), 115.8
C-H: COC1[CH]CCC(F)N1 + [H] (hydrogen atom), 101.4
C-H: COC1C[CH]CC(F)N1 + [H] (hydrogen atom), 100.3
C-H: COC1CC[CH]C(F)N1 + [H] (hydrogen atom), 100.2
N-H: COC1CCCC(F)[N]1 + [H] (hydrogen atom), 98.8
C-H: COC1CCC[C](F)N1 + [H] (hydrogen atom), 98.7
C-H: [CH2]OC1CCCC(F)N1 + [H] (hydrogen atom), 96.4
C-H: CO[C]1CCCC(F)N1 + [H] (hydrogen atom), 93.9
C-O: C[O] (methoxy radical) + FC1CCC[CH]N1, 84.8
C-O: [CH3] (methyl radical) + [O]C1CCCC(F)N1, 83.2